Tautomeric equilibria, computed (isolated molecules, 298.15 K, ±1.5 kJ/mol)

tautomer A	tautomer B	ΔH (A to B) (kJ/mol)	ΔG (A to B) (kJ/mol)	B at equilibrium (%)
NCCSCC(=O)O	NCCSC=C(O)O	79	79	<1
NCCSCC(N)=O	N=C(O)CSCCN	54	54	<1
NCCSCC(N)=O	NCCSC=C(N)O	67	72	<1